# Electron affinities of radicals, calculated (isolated molecules, 298.15 K, machine-learned potential, ±0.6 kcal/mol)

radical: anion | electron affinity (kcal/mol)
N#Cc1ccc2nc(C([O])=O)[nH]c2c1: N#Cc1ccc2nc(C(=O)[O-])[nH]c2c1 | 104.0
N#Cc1ccc2c(c1)[N]C(C(=O)O)=N2: N#Cc1ccc2nc(C(=O)O)[n-]c2c1 | 104.4